Computed proton affinities (gas phase, 298.15 K, ±0.5 kcal/mol)

**CC(C)(C)N1CCN(C=O)CC1**

| ion formed | atom | proton affinity (kcal/mol) |
| --- | --- | --- |
| CC(C)(C)[NH+]1CCN(C=O)CC1 | N | 228.3 |
| CC(C)(C)N1CCN(C=[OH+])CC1 | O | 217.4 |

**CC(C)(C)N1CCN(CN)CC1**

| ion formed | atom | proton affinity (kcal/mol) |
| --- | --- | --- |
| CC(C)(C)[NH+]1CCN(CN)CC1 | N | 239.4 |
| CC(C)(C)N1CC[NH+](CN)CC1 | N | 236.5 |
| CC(C)(C)N1CCN(C[NH3+])CC1 | N | 223.3 |

**CC(C)(C)N1CCN(CO)CC1**

| ion formed | atom | proton affinity (kcal/mol) |
| --- | --- | --- |
| CC(C)(C)[NH+]1CCN(CO)CC1 | N | 238.3 |
| CC(C)(C)N1CC[NH+](CO)CC1 | N | 229.9 |